**Computed isomers (gas phase, 298.15 K)**

**C5H14N4O (±0.5 kcal/mol)**

{"isomer": "NCCNC(=O)NCCN", "delta_h_relative_to_the_lowest_isomer_listed_kcal_per_mol": 0.0}
{"isomer": "NCCNC(=O)[C@H](N)CN", "delta_h_relative_to_the_lowest_isomer_listed_kcal_per_mol": 2.5}
{"isomer": "CN(C)CNC(=O)NCN", "delta_h_relative_to_the_lowest_isomer_listed_kcal_per_mol": 5.3}
{"isomer": "CN(C)CNC(=O)C(N)N", "delta_h_relative_to_the_lowest_isomer_listed_kcal_per_mol": 10.1}
{"isomer": "CN(C)[C@H](N)C(=O)NCN", "delta_h_relative_to_the_lowest_isomer_listed_kcal_per_mol": 10.3}

**C6H10F2N2O (±0.2 kcal/mol)**

{"isomer": "O/N=C(/C(F)F)[C@H]1CCCN1", "delta_h_relative_to_the_lowest_isomer_listed_kcal_per_mol": 0.0}
{"isomer": "O/N=C(\\C(F)F)[C@H]1CCCN1", "delta_h_relative_to_the_lowest_isomer_listed_kcal_per_mol": 3.1}

**C9H13FN2O3 (±0.2 kcal/mol)**

{"isomer": "C#CN1CCC[C@H](N(C)C(=O)O)[C@]1(O)F", "delta_h_relative_to_the_lowest_isomer_listed_kcal_per_mol": 0.0}
{"isomer": "C#CN1CCC[C@H](N(C)C(=O)O)[C@@]1(O)F", "delta_h_relative_to_the_lowest_isomer_listed_kcal_per_mol": 2.6}

**C16H14O (±0.3 kcal/mol)**

{"isomer": "O=C[C@H](/C=C/c1ccccc1)c1ccccc1", "delta_h_relative_to_the_lowest_isomer_listed_kcal_per_mol": 0.0}
{"isomer": "O=C[C@H](/C=C\\c1ccccc1)c1ccccc1", "delta_h_relative_to_the_lowest_isomer_listed_kcal_per_mol": 1.4}

**C11H12BrN6O4PS (±0.3 kcal/mol)**

{"isomer": "CP(C)c1nnc2ccc(NS(=O)(=O)[C@]3([N+](=O)[O-])C[C@H]3Br)nc2n1", "delta_h_relative_to_the_lowest_isomer_listed_kcal_per_mol": 0.0}
{"isomer": "CP(C)c1nnc2ccc(NS(=O)(=O)[C@]3([N+](=O)[O-])C[C@@H]3Br)nc2n1", "delta_h_relative_to_the_lowest_isomer_listed_kcal_per_mol": 2.6}

**C16H16O2 (±0.3 kcal/mol)**

{"isomer": "COc1ccc(/C=C(/C)Oc2ccccc2)cc1", "delta_h_relative_to_the_lowest_isomer_listed_kcal_per_mol": 0.0}
{"isomer": "COc1ccc(/C=C(\\C)Oc2ccccc2)cc1", "delta_h_relative_to_the_lowest_isomer_listed_kcal_per_mol": 1.6}

**C8H14N4 (±0.5 kcal/mol)**

{"isomer": "CNc1cncnc1NC(C)C", "delta_h_relative_to_the_lowest_isomer_listed_kcal_per_mol": 0.0}
{"isomer": "CN(C)c1ccc(N(C)C)nn1", "delta_h_relative_to_the_lowest_isomer_listed_kcal_per_mol": 39.1}

**C11H11ClO2 (±0.2 kcal/mol)**

{"isomer": "O=C(/C=C/[C@H](O)CCl)c1ccccc1", "delta_h_relative_to_the_lowest_isomer_listed_kcal_per_mol": 0.0}
{"isomer": "O=C(/C=C\\[C@H](O)CCl)c1ccccc1", "delta_h_relative_to_the_lowest_isomer_listed_kcal_per_mol": 0.3}